Bond lengths and angles of NC(=O)N1CCC[C@@H](Cl)[C@@](F)(C(=O)c2ccn(B(O)O)n2)C1, computed (isolated molecules, atoms numbered as in the SMILES, hydrogens last):

{"bond": "N1-C2", "length_angstrom": 1.387}
{"bond": "C2=O3", "length_angstrom": 1.220}
{"bond": "C2-N4", "length_angstrom": 1.369}
{"bond": "N4-C5", "length_angstrom": 1.452}
{"bond": "C5-C6", "length_angstrom": 1.532}
{"bond": "C6-C7", "length_angstrom": 1.527}
{"bond": "C7-C8", "length_angstrom": 1.526}
{"bond": "C8-Cl9", "length_angstrom": 1.793}
{"bond": "C8-C10", "length_angstrom": 1.535}
{"bond": "C10-F11", "length_angstrom": 1.404}
{"bond": "C10-C12", "length_angstrom": 1.541}
{"bond": "C12=O13", "length_angstrom": 1.212}
{"bond": "C12-C14", "length_angstrom": 1.478}
{"bond": "C14:C15", "length_angstrom": 1.417}
{"bond": "C15:C16", "length_angstrom": 1.367}
{"bond": "C16:N17", "length_angstrom": 1.366}
{"bond": "N17-B18", "length_angstrom": 1.467}
{"bond": "B18-O19", "length_angstrom": 1.351}
{"bond": "B18-O20", "length_angstrom": 1.347}
{"bond": "N17:N21", "length_angstrom": 1.351}
{"bond": "C10-C22", "length_angstrom": 1.523}
{"bond": "C22-N4", "length_angstrom": 1.441}
{"bond": "N21:C14", "length_angstrom": 1.329}
{"bond": "N1-H23", "length_angstrom": 1.006}
{"bond": "N1-H24", "length_angstrom": 1.006}
{"bond": "C5-H25", "length_angstrom": 1.089}
{"bond": "C5-H26", "length_angstrom": 1.086}
{"bond": "C6-H27", "length_angstrom": 1.090}
{"bond": "C6-H28", "length_angstrom": 1.090}
{"bond": "C7-H29", "length_angstrom": 1.092}
{"bond": "C7-H30", "length_angstrom": 1.091}
{"bond": "C8-H31", "length_angstrom": 1.086}
{"bond": "C15-H32", "length_angstrom": 1.074}
{"bond": "C16-H33", "length_angstrom": 1.075}
{"bond": "O19-H34", "length_angstrom": 0.959}
{"bond": "O20-H35", "length_angstrom": 0.963}
{"bond": "C22-H36", "length_angstrom": 1.088}
{"bond": "C22-H37", "length_angstrom": 1.088}

{"angle": "N1-C2-O3", "value_degrees": 122.0}
{"angle": "N1-C2-N4", "value_degrees": 116.1}
{"angle": "O3-C2-N4", "value_degrees": 121.8}
{"angle": "C2-N4-C5", "value_degrees": 118.0}
{"angle": "C2-N4-C22", "value_degrees": 124.8}
{"angle": "C5-N4-C22", "value_degrees": 116.9}
{"angle": "N4-C5-C6", "value_degrees": 113.0}
{"angle": "C5-C6-C7", "value_degrees": 114.3}
{"angle": "C6-C7-C8", "value_degrees": 118.3}
{"angle": "C7-C8-Cl9", "value_degrees": 112.2}
{"angle": "C7-C8-C10", "value_degrees": 115.7}
{"angle": "Cl9-C8-C10", "value_degrees": 108.6}
{"angle": "C8-C10-F11", "value_degrees": 105.2}
{"angle": "C8-C10-C12", "value_degrees": 111.5}